**Reaction energies, computed (gas phase, 298.15 K, ±0.6 to 1.1 kcal/mol)**

| reaction | type | heat of reaction (kcal/mol) | ΔG (kcal/mol) |
| --- | --- | --- | --- |
| N#CC1CCCC1(O)NC(=O)c1ncn[nH]1 ⇌ N#CC1CCC=C1NC(=O)c1ncn[nH]1 + water, O | loss of water | 13.5 | 1.8 |
| N#CC1CCCC1OC(F)(F)F + water, O ⇌ NC(=O)C1CCCC1OC(F)(F)F | addition of water to the C≡N bond | -19.0 | -6.9 |
| N#CC1CCCC2CCN(C(=O)N(C=O)CB(O)O)C12 + water, O ⇌ NC(=O)C1CCCC2CCN(C(=O)N(C=O)CB(O)O)C21 | addition of water to the C≡N bond | -15.4 | -3.9 |
| N#CC1CCCCCN1 + water, O ⇌ NC(=O)C1CCCCCN1 | addition of water to the C≡N bond | -20.5 | -9.0 |
| N#CC1CCCCN1C(F)(F)F + water, O ⇌ NC(=O)C1CCCCN1C(F)(F)F | addition of water to the C≡N bond | -20.1 | -8.6 |
| N#CC1CCCNC1 + water, O ⇌ NC(=O)C1CCCNC1 | addition of water to the C≡N bond | -18.6 | -6.8 |
| N#CC1CCCNCC1 + chlorine, ClCl ⇌ N#CC1CCNC(Cl)CC1 + hydrogen chloride, Cl | chlorination of a saturated carbon | -35.0 | -34.6 |
| N#CC1CCCOC1 + methane, C ⇌ hydrogen cyanide, C#N + CC1CCCOC1 | exchange of groups with methane | 8.7 | 8.4 |
| N#CC1CCCOC1(Cl)CCCc1ccc(C(F)F)nc1 + chlorine, ClCl ⇌ N#CC1CCCOC1(Cl)CCCc1cnc(C(F)F)cc1Cl + hydrogen chloride, Cl | chlorination of the aromatic ring | -29.1 | -27.9 |
| N#CC1CCCOCC1 + water, O ⇌ NC(=O)C1CCCOCC1 | addition of water to the C≡N bond | -16.7 | -4.6 |
| N#CC1CCOCN1 + chlorine, ClCl ⇌ N#CC1(Cl)CCOCN1 + hydrogen chloride, Cl | chlorination of a saturated carbon | -28.1 | -27.4 |